## Heats of reaction (computed, isolated molecules, 298.15 K, machine-learned potential, ±0.04 eV)

| reaction | ΔH (eV) |
| --- | --- |
| Fc1ccnc(F)n1 + nitric acid, O[N+](=O)[O-] = O=[N+]([O-])c1cnc(F)nc1F + water, O | -0.812 |
| Fc1ccnc(F)n1 + chlorine, ClCl = Fc1cc(Cl)nc(F)n1 + hydrogen chloride, Cl | -1.254 |
| Fc1ccnc(F)n1 + nitric acid, O[N+](=O)[O-] = O=[N+]([O-])c1cc(F)nc(F)n1 + water, O | -1.008 |
| Fc1ccnc(F)n1 + chlorine, ClCl = Fc1ncc(Cl)c(F)n1 + hydrogen chloride, Cl | -1.042 |
| Fc1ccncn1 + nitric acid, O[N+](=O)[O-] = O=[N+]([O-])c1cc(F)ncn1 + water, O | -1.076 |
| Fc1ccncn1 + chlorine, ClCl = Fc1ccnc(Cl)n1 + hydrogen chloride, Cl | -1.253 |
| Fc1ccncn1 + nitric acid, O[N+](=O)[O-] = O=[N+]([O-])c1cncnc1F + water, O | -0.850 |
| Fc1ccncn1 + chlorine, ClCl = Fc1cc(Cl)ncn1 + hydrogen chloride, Cl | -1.286 |
| N#CCc1ccnc(CC(=O)O)n1 + methylamine, CN = CNC(=O)Cc1nccc(CC#N)n1 + water, O | -0.359 |
| N#CCc1ccnc(CC(=O)O)n1 + methane, C = CCc1nccc(CC#N)n1 + formic acid, O=CO | 0.340 |
| N#CCc1ccnc(CC(=O)O)n1 = Cc1nccc(CC#N)n1 + carbon dioxide, O=C=O | -0.378 |
| N#CCc1ccnc(CC(=O)O)n1 + chlorine, ClCl = N#CCc1ccnc(C(Cl)C(=O)O)n1 + hydrogen chloride, Cl | -0.976 |
| N#CCc1ccnc(CC(=O)O)n1 + methane, C = acetic acid, CC(=O)O + Cc1nccc(CC#N)n1 | 0.016 |
| N#CCc1ccnc(CC(=O)O)n1 + chlorine, ClCl = N#CC(Cl)c1ccnc(CC(=O)O)n1 + hydrogen chloride, Cl | -0.910 |
| N#CCc1ccnc(CC(=O)O)n1 + nitric acid, O[N+](=O)[O-] = N#CCc1cc([N+](=O)[O-])nc(CC(=O)O)n1 + water, O | -1.094 |
| N#CCc1ccnc(CC(=O)O)n1 + nitric acid, O[N+](=O)[O-] = N#CCc1nc(CC(=O)O)ncc1[N+](=O)[O-] + water, O | -0.948 |
| N#CCc1ncccn1 + methane, C = acetonitrile, CC#N + Cc1ncccn1 | -0.058 |
| N#CCc1ncccn1 + water, O = NC(=O)Cc1ncccn1 | -0.882 |
| N#CCc1ncccn1 + chlorine, ClCl = N#CCc1ncc(Cl)cn1 + hydrogen chloride, Cl | -1.167 |
| N#CCc1ncccn1 + nitric acid, O[N+](=O)[O-] = N#CCc1nccc([N+](=O)[O-])n1 + water, O | -1.095 |
| N#CCc1ncccn1 + methane, C = hydrogen cyanide, C#N + CCc1ncccn1 | 0.297 |
| N#CCc1ncccn1 + chlorine, ClCl = N#CC(Cl)c1ncccn1 + hydrogen chloride, Cl | -0.937 |
| N#CCc1ncccn1 + chlorine, ClCl = N#CCc1nccc(Cl)n1 + hydrogen chloride, Cl | -1.305 |
| N#CCc1ncccn1 + nitric acid, O[N+](=O)[O-] = N#CCc1ncc([N+](=O)[O-])cn1 + water, O | -1.075 |
| N#Cc1ccc(-c2ccnc(C(F)F)n2)cc1 + chlorine, ClCl = N#Cc1ccc(-c2ccnc(C(F)(F)Cl)n2)cc1 + hydrogen chloride, Cl | -1.209 |
| N#Cc1ccc(-c2ccnc(C(F)F)n2)cc1 + nitric acid, O[N+](=O)[O-] = N#Cc1ccc(-c2ccnc(C(F)F)n2)c([N+](=O)[O-])c1 + water, O | -0.959 |
| N#Cc1ccc(-c2ccnc(C(F)F)n2)cc1 + methane, C = hydrogen cyanide, C#N + Cc1ccc(-c2ccnc(C(F)F)n2)cc1 | 0.327 |
| N#Cc1ccc(-c2ccnc(C(F)F)n2)cc1 + methane, C = Cc1nccc(-c2ccc(C#N)cc2)n1 + FCF | 0.056 |
| N#Cc1ccc(-c2ccnc(C(F)F)n2)cc1 + water, O = NC(=O)c1ccc(-c2ccnc(C(F)F)n2)cc1 | -0.788 |
| N#Cc1ccc(-c2ccnc(C(F)F)n2)cc1 + chlorine, ClCl = N#Cc1ccc(-c2nc(C(F)F)ncc2Cl)cc1 + hydrogen chloride, Cl | -1.068 |
| N#Cc1ccc(-c2ccnc(C(F)F)n2)cc1 + nitric acid, O[N+](=O)[O-] = N#Cc1ccc(-c2nc(C(F)F)ncc2[N+](=O)[O-])cc1 + water, O | -0.865 |
| N#Cc1ccc(-c2ccnc(C(F)F)n2)cc1 + chlorine, ClCl = N#Cc1ccc(-c2ccnc(C(F)F)n2)cc1Cl + hydrogen chloride, Cl | -1.168 |
| N#Cc1ccc(-c2ccnc(S)n2)cc1 + water, O = NC(=O)c1ccc(-c2ccnc(S)n2)cc1 | -0.781 |
| N#Cc1ccc(-c2ccnc(S)n2)cc1 + nitric acid, O[N+](=O)[O-] = N#Cc1ccc(-c2ccnc(S)n2)c([N+](=O)[O-])c1 + water, O | -0.964 |
| N#Cc1ccc(-c2ccnc(S)n2)cc1 + chlorine, ClCl = N#Cc1ccc(-c2ccnc(S)n2)cc1Cl + hydrogen chloride, Cl | -1.172 |
| N#Cc1ccc(-c2ccnc(S)n2)cc1 + chlorine, ClCl = N#Cc1ccc(-c2cc(Cl)nc(S)n2)cc1 + hydrogen chloride, Cl | -1.317 |
| N#Cc1ccc(-c2ccnc(S)n2)cc1 + nitric acid, O[N+](=O)[O-] = N#Cc1ccc(-c2nc(S)ncc2[N+](=O)[O-])cc1 + water, O | -0.921 |
| N#Cc1ccc(-c2ccnc(S)n2)cc1 + methane, C = hydrogen cyanide, C#N + Cc1ccc(-c2ccnc(S)n2)cc1 | 0.343 |
| N#Cc1ccc(-c2ccncn2)cc1 + methane, C = hydrogen cyanide, C#N + Cc1ccc(-c2ccncn2)cc1 | 0.350 |
| N#Cc1ccc(-c2ccncn2)cc1 + nitric acid, O[N+](=O)[O-] = N#Cc1ccc(-c2ccncn2)cc1[N+](=O)[O-] + water, O | -1.009 |
| N#Cc1ccc(-c2ccncn2)cc1 + water, O = NC(=O)c1ccc(-c2ccncn2)cc1 | -0.775 |
| N#Cc1ccc(-c2ccncn2)cc1 + nitric acid, O[N+](=O)[O-] = N#Cc1ccc(-c2ncncc2[N+](=O)[O-])cc1 + water, O | -0.916 |
| N#Cc1ccc(-c2ccncn2)cc1 + chlorine, ClCl = N#Cc1ccc(-c2cc(Cl)ncn2)cc1 + hydrogen chloride, Cl | -1.313 |
| N#Cc1ccc(-c2ccncn2)cc1 + chlorine, ClCl = N#Cc1ccc(-c2ccnc(Cl)n2)cc1 + hydrogen chloride, Cl | -1.283 |
| N#Cc1ccc(-c2nccc([SiH3])n2)cc1 + chlorine, ClCl = N#Cc1ccc(-c2nccc([SiH3])n2)cc1Cl + hydrogen chloride, Cl | -1.183 |
| N#Cc1ccc(-c2nccc([SiH3])n2)cc1 + nitric acid, O[N+](=O)[O-] = N#Cc1ccc(-c2ncc([N+](=O)[O-])c([SiH3])n2)cc1 + water, O | -1.182 |
| N#Cc1ccc(-c2nccc([SiH3])n2)cc1 + chlorine, ClCl = N#Cc1ccc(-c2nccc([SiH3])n2)c(Cl)c1 + hydrogen chloride, Cl | -1.004 |
| N#Cc1ccc(-c2nccc([SiH3])n2)cc1 + water, O = NC(=O)c1ccc(-c2nccc([SiH3])n2)cc1 | -0.750 |
| N#Cc1ccc(-c2nccc([SiH3])n2)cc1 + methane, C = hydrogen cyanide, C#N + Cc1ccc(-c2nccc([SiH3])n2)cc1 | 0.382 |
| N#Cc1ccc(-c2nccc([SiH3])n2)cc1 + nitric acid, O[N+](=O)[O-] = N#Cc1ccc(-c2nccc([SiH3])n2)cc1[N+](=O)[O-] + water, O | -1.023 |